**Computed enthalpies of isomers (gas phase, 298.15 K)**

C14H25N3O6 (±1.4 kJ/mol):

isomer: ΔH relative to the lowest isomer listed (kJ/mol)
CCN[C@H]1CC[C@H]1N(C(=O)[C@H](NC(C)=O)C(=O)OC)[C@H](O)CO: 4.8
CCN[C@H]1CC[C@H]1N(C(=O)[C@@H](NC(C)=O)C(=O)OC)[C@H](O)CO: 28.2
CCN[C@H]1CC[C@H]1N(C(=O)[C@H](NC(C)=O)C(=O)OC)[C@@H](O)CO: 18.0
CCN[C@H]1CC[C@H]1N(C(=O)[C@@H](NC(C)=O)C(=O)OC)[C@@H](O)CO: 0.0

C13H23N3O (±1.1 kJ/mol):

C[C@H]1CC[C@@H](N(CC(C)(C)C)c2ncc[nH]2)O1: 0.0
C[C@H]1CC[C@H](N(CC(C)(C)C)c2ncc[nH]2)O1: 6.5

C9H15O2PS (±1 kJ/mol):

C=C[C@H](CC(=O)O)S/C=C\P(C)C: 6.8
C=C[C@H](CC(=O)O)S/C=C/P(C)C: 0.0

C17H22N4O2S (±4 kJ/mol):

CCc1cnc(NS(=O)(=O)c2ccc3c(c2)N[C@H](CC)CC3)nc1: 11.6
CNc1cc(C(=O)N[C@H]2CCCS2)c2c(CO)ccnc2c1NC: 0.0
c1ccc(OC[C@]23CCC[C@H](OCc4cn[nH]n4)[C@H]2SCN3)cc1: 184.7
CCOc1ccc(/N=C\c2nnoc2N[C@H]2CCCCCS2)cc1: 265.2

C8H10N2O (±0.9 kJ/mol):

NC/C(=N/O)c1ccccc1: 4.7
NC/C(=N\O)c1ccccc1: 0.0

C5H6BrF (±0.7 kJ/mol):

F/C(=C/Br)C1CC1: 7.0
F/C(=C\Br)C1CC1: 0.0

C10H11NO2 (±2 kJ/mol):

N#CCC(O)(O)Cc1ccccc1: 11.2
Cc1ccc(CC(O)(O)C#N)cc1: 35.0
CC[C@](O)(C#N)Oc1ccccc1: 78.8
N#C[C@](O)(CC1CC1)c1ccco1: 219.2
CC(O)(O)Cc1ccc(C#N)cc1: 0.0

C7H11BN2O3 (±1 kJ/mol):

CCOB(O)/C(=N\O)n1cccc1: 14.1
CCOB(O)/C(=N/O)n1cccc1: 0.0